Enthalpies of isomers, calculated (isolated molecules, 298.15 K, ±0.4 kcal/mol)

C8H14N2O2:

isomer: ΔH relative to the lowest isomer listed (kcal/mol)
- CC(=O)N[C@@H]1CCC(=O)[C@H](N)C1: 0.0
- CC(=O)N1CCN(C(C)=O)CC1: 1.4
- C=CCC(=O)N(C)CNC(C)=O: 12.8

C12H12N4O:

- CN/C=C/c1cccc(/N=C/c2cnno2)c1: 0.0
- CN/C=C\c1cccc(/N=C/c2cnno2)c1: 1.4
- CN/C=C/c1cccc(/N=C\c2cnno2)c1: 2.2
- CN/C=C\c1cccc(/N=C\c2cnno2)c1: 3.4